**Computed tautomers (isolated molecules, 298.15 K, from a machine-learned potential, ±3 kJ/mol)**

| tautomer A | tautomer B | ΔH (A to B) (kJ/mol) | ΔG (A to B) (kJ/mol) |
| --- | --- | --- | --- |
| COc1ccc(COCCC(=O)O)cc1 | COc1ccc(COCC=C(O)O)cc1 | 92 | 92 |